## Vibrations, computed (gas phase, harmonic)

### C=C[C@H]1CC[C@@H](S(=O)(=O)Nc2nncs2)[C@@H](OC(F)(F)F)S1, C10H12F3N3O3S3

Harmonic vibrations (cm^-1): 19, 25, 29, 34, 44, 52, 71, 92, 120, 131, 147, 179, 195, 202, 226, 252, 261, 274, 320, 333, 349, 390, 414, 440, 453, 479, 491, 509, 538, 577, 584, 612, 623, 626, 635, 645, 658, 687, 716, 724, 778, 793, 823, 825, 879, 886, 902, 911, 919, 948, 972, 983, 1014, 1024, 1064, 1066, 1107, 1134, 1168, 1177, 1194, 1210, 1245, 1253, 1257, 1269, 1278, 1289, 1302, 1313, 1314, 1324, 1352, 1362, 1379, 1391, 1405, 1440, 1460, 1463, 1492, 1508, 1521, 1689, 3044, 3050, 3056, 3060, 3102, 3106, 3116, 3147, 3160, 3243, 3244, 3557
Zero-point energy: 6.455 eV
Entropy at 298.15 K (vibrations below 60 cm^-1 counted as 60): 638.3 J/(mol K)
Rotational constants (GHz): 0.299, 0.174, 0.129

### C=C[C@H]1CC[C@H](S(C)(=O)=O)CN[C@]1(N)CC, C11H22N2O2S

Harmonic vibrations (cm^-1): 35, 57, 67, 81, 90, 162, 173, 186, 190, 213, 233, 245, 257, 274, 308, 323, 330, 341, 351, 370, 400, 425, 444, 502, 506, 522, 562, 594, 626, 647, 683, 740, 774, 776, 799, 844, 872, 877, 937, 945, 966, 967, 976, 985, 1008, 1013, 1035, 1040, 1051, 1075, 1101, 1111, 1124, 1165, 1173, 1197, 1202, 1219, 1251, 1275, 1287, 1302, 1318, 1333, 1335, 1346, 1349, 1359, 1372, 1380, 1395, 1398, 1411, 1414, 1456, 1460, 1465, 1483, 1493, 1499, 1504, 1516, 1519, 1525, 1635, 1682, 3006, 3023, 3034, 3042, 3042, 3046, 3049, 3065, 3085, 3089, 3108, 3108, 3112, 3137, 3147, 3158, 3166, 3182, 3238, 3508, 3546, 3600
Zero-point energy: 9.077 eV
Entropy at 298.15 K (vibrations below 60 cm^-1 counted as 60): 551.2 J/(mol K)
Rotational constants (GHz): 0.821, 0.310, 0.259

### C=C[C@H]1CC[C@@H](S(C)(=O)=O)CN[C@]1(N)CC, C11H22N2O2S

Harmonic vibrations (cm^-1): 50, 64, 69, 74, 83, 131, 170, 199, 211, 224, 239, 250, 270, 292, 298, 320, 335, 340, 370, 397, 424, 429, 441, 464, 484, 504, 534, 586, 617, 673, 706, 754, 764, 792, 832, 847, 859, 872, 932, 942, 944, 966, 978, 984, 1001, 1024, 1030, 1036, 1058, 1066, 1103, 1127, 1141, 1158, 1166, 1187, 1197, 1233, 1255, 1274, 1294, 1317, 1326, 1327, 1339, 1344, 1357, 1363, 1366, 1374, 1392, 1394, 1410, 1416, 1453, 1462, 1473, 1476, 1488, 1490, 1496, 1502, 1506, 1519, 1640, 1689, 3004, 3020, 3027, 3035, 3040, 3040, 3043, 3061, 3073, 3079, 3090, 3109, 3111, 3133, 3134, 3144, 3166, 3185, 3234, 3496, 3555, 3592
Zero-point energy: 9.073 eV
Entropy at 298.15 K (vibrations below 60 cm^-1 counted as 60): 550.5 J/(mol K)
Rotational constants (GHz): 0.834, 0.314, 0.268

### C=C[C@H]1CC[C@H](S[C@H](O)C=O)[C@H](OCC)[C@H]1OC, C13H22O4S

Harmonic vibrations (cm^-1): 20, 33, 42, 50, 59, 64, 76, 84, 96, 125, 151, 172, 188, 195, 237, 240, 260, 268, 302, 312, 321, 328, 342, 388, 415, 469, 498, 505, 526, 568, 598, 660, 690, 707, 773, 794, 825, 841, 894, 901, 910, 932, 933, 966, 984, 1003, 1016, 1021, 1042, 1058, 1081, 1102, 1118, 1133, 1146, 1154, 1156, 1170, 1185, 1189, 1209, 1234, 1241, 1246, 1267, 1289, 1294, 1308, 1324, 1330, 1341, 1349, 1354, 1377, 1384, 1389, 1393, 1410, 1422, 1434, 1445, 1458, 1482, 1491, 1492, 1501, 1504, 1508, 1515, 1532, 1695, 1756, 2976, 2992, 3000, 3012, 3018, 3028, 3031, 3041, 3045, 3050, 3058, 3060, 3076, 3087, 3098, 3127, 3131, 3136, 3140, 3156, 3241, 3698
Zero-point energy: 9.267 eV
Entropy at 298.15 K (vibrations below 60 cm^-1 counted as 60): 628.0 J/(mol K)
Rotational constants (GHz): 0.434, 0.291, 0.227

### C=C[C@H]1CC[C@@H](S[C@H](O)C=O)[C@H](OCC)[C@H]1OC, C13H22O4S

Harmonic vibrations (cm^-1): 29, 35, 51, 58, 69, 77, 81, 97, 98, 117, 161, 170, 191, 218, 234, 245, 257, 273, 294, 309, 321, 330, 368, 398, 416, 441, 480, 509, 538, 554, 585, 677, 705, 710, 761, 792, 823, 839, 888, 900, 903, 931, 935, 960, 967, 1000, 1020, 1037, 1049, 1060, 1081, 1087, 1131, 1138, 1141, 1149, 1152, 1168, 1184, 1187, 1197, 1230, 1235, 1245, 1271, 1292, 1294, 1312, 1325, 1334, 1340, 1349, 1361, 1375, 1384, 1395, 1400, 1409, 1422, 1433, 1444, 1457, 1481, 1487, 1493, 1501, 1503, 1508, 1511, 1533, 1694, 1748, 2993, 2997, 3000, 3010, 3011, 3021, 3031, 3035, 3046, 3050, 3064, 3065, 3081, 3093, 3103, 3128, 3131, 3135, 3140, 3155, 3240, 3713
Zero-point energy: 9.273 eV
Entropy at 298.15 K (vibrations below 60 cm^-1 counted as 60): 622.1 J/(mol K)
Rotational constants (GHz): 0.471, 0.290, 0.234

### C=C[C@H]1CC[C@@]1(C=C)CCO, C10H16O

Harmonic vibrations (cm^-1): 71, 80, 105, 120, 159, 196, 220, 254, 273, 293, 317, 413, 434, 465, 504, 540, 608, 639, 697, 743, 806, 851, 891, 934, 936, 943, 952, 966, 983, 1026, 1032, 1037, 1044, 1074, 1092, 1110, 1164, 1179, 1182, 1215, 1236, 1260, 1268, 1274, 1324, 1326, 1341, 1375, 1387, 1399, 1428, 1456, 1459, 1470, 1487, 1507, 1512, 1681, 1687, 3027, 3040, 3042, 3059, 3073, 3077, 3102, 3116, 3126, 3134, 3135, 3145, 3153, 3233, 3240, 3823
Zero-point energy: 6.506 eV
Entropy at 298.15 K (vibrations below 60 cm^-1 counted as 60): 442.7 J/(mol K)
Rotational constants (GHz): 1.335, 0.922, 0.771